**Bonds broken and formed (computed, gas phase, 298.15 K, bond dissociation enthalpies in kJ/mol, ±2 kJ/mol)**

Nc1cccc(C=O)n1 + OO → NO + O=Cc1cccc(O)n1; broken N-C in Nc1cccc(C=O)n1 443, O-O in OO 210; formed N-O in NO 266, C-O in O=Cc1cccc(O)n1 483; ΔH 653 - 749 = -96 kJ/mol

C=Cc1cc2ccc(CC)cc2o1 + OO → O + C=C(O)c1cc2ccc(CC)cc2o1; broken H-C in C=Cc1cc2ccc(CC)cc2o1 434, O-O in OO 210; formed H-O in O 496, C-O in C=C(O)c1cc2ccc(CC)cc2o1 429; ΔH 644 - 925 = -281 kJ/mol